Bonds broken and formed, calculated (gas phase, 298.15 K, bond dissociation enthalpies in kJ/mol, ±2 kJ/mol)

C#CCN=CCF + CCl (chloromethane) → CCN=CCF + C#CCl (chloroacetylene)
Broken: C-C in C#CCN=CCF 461, C-Cl in CCl (chloromethane) 350
Formed: C-C in CCN=CCF 328, C-Cl in C#CCl (chloroacetylene) 459
ΔH = 811 - 787 = 24 kJ/mol